# Computed electron affinities of radicals (isolated molecules, 298.15 K, ±0.5 kcal/mol)

{"radical": "NC[N]S(=O)(=O)CCl", "anion": "NC[N-]S(=O)(=O)CCl", "electron_affinity_kcal_per_mol": 80.1}
{"radical": "NCNS(=O)(=O)[CH]Cl", "anion": "NCNS(=O)(=O)[CH-]Cl", "electron_affinity_kcal_per_mol": 56.2}